Enthalpies of isomers, computed (gas phase, 298.15 K)

C11H18S (±0.02 eV):

| isomer | relative enthalpy (eV) |
| --- | --- |
| CC(C)(C)C#C[C@@H]1CCCCS1 | 1.792 |
| C1CC[C@@H]2[C@H](C1)[C@@H]1CCCS[C@@H]21 | 1.078 |
| C1CC[C@@H]2SC[C@@H]3CC[C@@H]3[C@H]2C1 | 0.803 |
| C1C[C@@H]2CC[C@@H]3CCSC[C@@]23C1 | 0.150 |
| C1C[C@@H]2C[C@@H]3CSCC[C@H]3[C@@H]2C1 | 0.128 |
| C1CS[C@@H]2CC[C@H]3CCC[C@]32C1 | 0.118 |
| C1C[C@@H]2C[C@@H]3CCS[C@@H]3C[C@H]2C1 | 0.076 |
| C1CC[C@@H]2S[C@@H]3CCC[C@@H]3[C@H]2C1 | 0.000 |

C18H29FN2O2Si (±0.015 eV):

| isomer | relative enthalpy (eV) |
| --- | --- |
| C=C[C@@H](O)[C@@H](F)c1cc(C[C@@H]2CCCC[C@@H]2[Si](C)(C)C)c(O)nn1 | 0.227 |
| C=C[C@@H](O)[C@H](F)c1cc(C[C@@H]2CCCC[C@@H]2[Si](C)(C)C)c(O)nn1 | 0.032 |
| C=C[C@@H](O)[C@@H](F)c1cc(C[C@H]2CCCC[C@@H]2[Si](C)(C)C)c(O)nn1 | 0.003 |
| C=C[C@@H](O)[C@@H](F)c1cc(C[C@H]2CCCC[C@H]2[Si](C)(C)C)c(O)nn1 | 0.000 |

C10H16O (±0.02 eV):

| isomer | relative enthalpy (eV) |
| --- | --- |
| C=CCOC/C=C/C1CCC1 | 1.779 |
| C=CCO[C@@H](C=C)C1CCC1 | 1.678 |
| C=C(/C=C/C1CCC1)COC | 1.593 |
| C=CC(C=C)C[C@@H](C=C)OC | 1.548 |
| C=CC(C=C)OC/C=C/CC | 1.489 |
| C=CC/C=C/CO[C@@H](C)C=C | 1.434 |
| C=C[C@@H](OC/C=C/C)C(=C)C | 1.308 |
| C=C/C=C/CO[C@@H](C=C)CC | 1.259 |
| C=CC(C=C)C[C@@H](C=C)CO | 1.228 |
| C=C[C@@H](C)OC/C=C/C(=C)C | 1.130 |
| C=C(/C=C/C(C)=O)C(C)(C)C | 0.020 |
| C=C(/C=C/C(C)(C)C)C(C)=O | 0.000 |

C8H13ClO (±0.009 eV):

| isomer | relative enthalpy (eV) |
| --- | --- |
| CO[C@@H]1CCC=C[C@@H]1CCl | 0.027 |
| CO[C@@H]1CCC=C[C@H]1CCl | 0.000 |